Bond dissociation enthalpies (calculated, isolated molecules, 298.15 K, machine-learned potential, ±0.02 eV)

NCC1CC(O)C(=O)O1:

{"bond": "O-H", "radicals_formed": "NCC1CC([O])C(=O)O1 + [H] (hydrogen atom)", "bond_dissociation_enthalpy_ev": 4.685}
{"bond": "N-H", "radicals_formed": "[NH]CC1CC(O)C(=O)O1 + [H] (hydrogen atom)", "bond_dissociation_enthalpy_ev": 4.404}
{"bond": "C-H", "radicals_formed": "NCC1[CH]C(O)C(=O)O1 + [H] (hydrogen atom)", "bond_dissociation_enthalpy_ev": 4.378}
{"bond": "C-H", "radicals_formed": "NC[C]1CC(O)C(=O)O1 + [H] (hydrogen atom)", "bond_dissociation_enthalpy_ev": 4.233}
{"bond": "C-H", "radicals_formed": "N[CH]C1CC(O)C(=O)O1 + [H] (hydrogen atom)", "bond_dissociation_enthalpy_ev": 3.975}
{"bond": "C-O", "radicals_formed": "NCC1C[CH]C(=O)O1 + [OH] (hydroxyl radical)", "bond_dissociation_enthalpy_ev": 3.870}
{"bond": "C-N", "radicals_formed": "[NH2] (amino radical) + [CH2]C1CC(O)C(=O)O1", "bond_dissociation_enthalpy_ev": 3.804}
{"bond": "C-H", "radicals_formed": "NCC1C[C](O)C(=O)O1 + [H] (hydrogen atom)", "bond_dissociation_enthalpy_ev": 3.653}
{"bond": "C-C", "radicals_formed": "[CH2]N + O=C1O[CH]CC1O", "bond_dissociation_enthalpy_ev": 3.644}

NCC1CC(c2ccccc2)C(=O)O1:

{"bond": "C-H", "radicals_formed": "NCC1CC(c2cc[c]cc2)C(=O)O1 + [H] (hydrogen atom)", "bond_dissociation_enthalpy_ev": 4.897}
{"bond": "C-H", "radicals_formed": "NCC1CC(c2[c]cccc2)C(=O)O1 + [H] (hydrogen atom)", "bond_dissociation_enthalpy_ev": 4.889}
{"bond": "C-H", "radicals_formed": "NCC1CC(c2c[c]ccc2)C(=O)O1 + [H] (hydrogen atom)", "bond_dissociation_enthalpy_ev": 4.888}
{"bond": "N-H", "radicals_formed": "[NH]CC1CC(c2ccccc2)C(=O)O1 + [H] (hydrogen atom)", "bond_dissociation_enthalpy_ev": 4.384}
{"bond": "C-H", "radicals_formed": "NCC1[CH]C(c2ccccc2)C(=O)O1 + [H] (hydrogen atom)", "bond_dissociation_enthalpy_ev": 4.313}
{"bond": "C-H", "radicals_formed": "NC[C]1CC(c2ccccc2)C(=O)O1 + [H] (hydrogen atom)", "bond_dissociation_enthalpy_ev": 4.221}
{"bond": "C-C", "radicals_formed": "NCC1C[CH]C(=O)O1 + [c]1ccccc1 (phenyl radical)", "bond_dissociation_enthalpy_ev": 4.176}
{"bond": "C-H", "radicals_formed": "N[CH]C1CC(c2ccccc2)C(=O)O1 + [H] (hydrogen atom)", "bond_dissociation_enthalpy_ev": 3.985}
{"bond": "C-N", "radicals_formed": "[NH2] (amino radical) + [CH2]C1CC(c2ccccc2)C(=O)O1", "bond_dissociation_enthalpy_ev": 3.812}
{"bond": "C-C", "radicals_formed": "[CH2]N + O=C1O[CH]CC1c1ccccc1", "bond_dissociation_enthalpy_ev": 3.626}
{"bond": "C-H", "radicals_formed": "NCC1C[C](c2ccccc2)C(=O)O1 + [H] (hydrogen atom)", "bond_dissociation_enthalpy_ev": 3.559}

O=C(O)C1CC(Br)OC1=O:

{"bond": "O-H", "radicals_formed": "[O]C(=O)C1CC(Br)OC1=O + [H] (hydrogen atom)", "bond_dissociation_enthalpy_ev": 4.858}
{"bond": "C-O", "radicals_formed": "O=[C]C1CC(Br)OC1=O + [OH] (hydroxyl radical)", "bond_dissociation_enthalpy_ev": 4.817}
{"bond": "C-H", "radicals_formed": "O=C(O)C1C[C](Br)OC1=O + [H] (hydrogen atom)", "bond_dissociation_enthalpy_ev": 4.300}
{"bond": "C-H", "radicals_formed": "O=C(O)C1[CH]C(Br)OC1=O + [H] (hydrogen atom)", "bond_dissociation_enthalpy_ev": 4.292}
{"bond": "C-H", "radicals_formed": "O=C(O)[C]1CC(Br)OC1=O + [H] (hydrogen atom)", "bond_dissociation_enthalpy_ev": 3.943}
{"bond": "C-C", "radicals_formed": "O=[C]O + O=C1[CH]CC(Br)O1", "bond_dissociation_enthalpy_ev": 3.695}
{"bond": "C-Br", "radicals_formed": "O=C(O)C1C[CH]OC1=O + [Br] (bromine atom)", "bond_dissociation_enthalpy_ev": 2.968}

O=C(O)C1CC(C(F)(F)F)OC1=O:

{"bond": "C-F", "radicals_formed": "O=C(O)C1CC([C](F)F)OC1=O + [F] (fluorine atom)", "bond_dissociation_enthalpy_ev": 5.523}
{"bond": "O-H", "radicals_formed": "[O]C(=O)C1CC(C(F)(F)F)OC1=O + [H] (hydrogen atom)", "bond_dissociation_enthalpy_ev": 4.868}
{"bond": "C-O", "radicals_formed": "O=[C]C1CC(C(F)(F)F)OC1=O + [OH] (hydroxyl radical)", "bond_dissociation_enthalpy_ev": 4.825}
{"bond": "C-H", "radicals_formed": "O=C(O)C1[CH]C(C(F)(F)F)OC1=O + [H] (hydrogen atom)", "bond_dissociation_enthalpy_ev": 4.381}
{"bond": "C-H", "radicals_formed": "O=C(O)C1C[C](C(F)(F)F)OC1=O + [H] (hydrogen atom)", "bond_dissociation_enthalpy_ev": 4.343}
{"bond": "C-C", "radicals_formed": "O=C(O)C1C[CH]OC1=O + F[C](F)F", "bond_dissociation_enthalpy_ev": 4.144}
{"bond": "C-H", "radicals_formed": "O=C(O)[C]1CC(C(F)(F)F)OC1=O + [H] (hydrogen atom)", "bond_dissociation_enthalpy_ev": 3.917}
{"bond": "C-C", "radicals_formed": "O=[C]O + O=C1[CH]CC(C(F)(F)F)O1", "bond_dissociation_enthalpy_ev": 3.687}

O=C(O)C1CC(Cc2ccccc2)OC1=O:

{"bond": "C-H", "radicals_formed": "O=C(O)C1CC(Cc2cc[c]cc2)OC1=O + [H] (hydrogen atom)", "bond_dissociation_enthalpy_ev": 4.907}
{"bond": "C-H", "radicals_formed": "O=C(O)C1CC(Cc2[c]cccc2)OC1=O + [H] (hydrogen atom)", "bond_dissociation_enthalpy_ev": 4.880}
{"bond": "C-H", "radicals_formed": "O=C(O)C1CC(Cc2c[c]ccc2)OC1=O + [H] (hydrogen atom)", "bond_dissociation_enthalpy_ev": 4.830}
{"bond": "O-H", "radicals_formed": "[O]C(=O)C1CC(Cc2ccccc2)OC1=O + [H] (hydrogen atom)", "bond_dissociation_enthalpy_ev": 4.810}
{"bond": "C-O", "radicals_formed": "O=[C]C1CC(Cc2ccccc2)OC1=O + [OH] (hydroxyl radical)", "bond_dissociation_enthalpy_ev": 4.789}
{"bond": "C-C", "radicals_formed": "[CH2]C1CC(C(=O)O)C(=O)O1 + [c]1ccccc1 (phenyl radical)", "bond_dissociation_enthalpy_ev": 4.541}
{"bond": "C-H", "radicals_formed": "O=C(O)C1[CH]C(Cc2ccccc2)OC1=O + [H] (hydrogen atom)", "bond_dissociation_enthalpy_ev": 4.277}
{"bond": "C-H", "radicals_formed": "O=C(O)C1C[C](Cc2ccccc2)OC1=O + [H] (hydrogen atom)", "bond_dissociation_enthalpy_ev": 4.203}
{"bond": "C-H", "radicals_formed": "O=C(O)C1CC([CH]c2ccccc2)OC1=O + [H] (hydrogen atom)", "bond_dissociation_enthalpy_ev": 3.919}
{"bond": "C-H", "radicals_formed": "O=C(O)[C]1CC(Cc2ccccc2)OC1=O + [H] (hydrogen atom)", "bond_dissociation_enthalpy_ev": 3.827}
{"bond": "C-C", "radicals_formed": "O=[C]O + O=C1[CH]CC(Cc2ccccc2)O1", "bond_dissociation_enthalpy_ev": 3.717}
{"bond": "C-C", "radicals_formed": "O=C(O)C1C[CH]OC1=O + [CH2]c1ccccc1 (benzyl radical)", "bond_dissociation_enthalpy_ev": 3.440}

O=C(O)C1CC(O)OC1=O:

{"bond": "O-H", "radicals_formed": "[O]C(=O)C1CC(O)OC1=O + [H] (hydrogen atom)", "bond_dissociation_enthalpy_ev": 4.874}
{"bond": "C-O", "radicals_formed": "O=[C]C1CC(O)OC1=O + [OH] (hydroxyl radical)", "bond_dissociation_enthalpy_ev": 4.845}
{"bond": "O-H", "radicals_formed": "[O]C1CC(C(=O)O)C(=O)O1 + [H] (hydrogen atom)", "bond_dissociation_enthalpy_ev": 4.698}
{"bond": "C-O", "radicals_formed": "O=C(O)C1C[CH]OC1=O + [OH] (hydroxyl radical)", "bond_dissociation_enthalpy_ev": 4.424}
{"bond": "C-H", "radicals_formed": "O=C(O)C1[CH]C(O)OC1=O + [H] (hydrogen atom)", "bond_dissociation_enthalpy_ev": 4.406}
{"bond": "C-H", "radicals_formed": "O=C(O)C1C[C](O)OC1=O + [H] (hydrogen atom)", "bond_dissociation_enthalpy_ev": 4.325}
{"bond": "C-H", "radicals_formed": "O=C(O)[C]1CC(O)OC1=O + [H] (hydrogen atom)", "bond_dissociation_enthalpy_ev": 3.936}
{"bond": "C-C", "radicals_formed": "O=[C]O + O=C1[CH]CC(O)O1", "bond_dissociation_enthalpy_ev": 3.739}